**Conformers of CN(C)/C=C\CC(=O)O (computed, isolated molecules, atoms numbered as in the SMILES, hydrogens last, ±0.4 kJ/mol)**

conformer	shape	energy above the lowest (kJ/mol)
1	C1-N2-C4-C5 89°; C4-C5-C6-C7 71°; C5-C6-C7-O8 120°; C6-C7-O9-H20 4°	0.00
2	C1-N2-C4-C5 9°; C4-C5-C6-C7 89°; C5-C6-C7-O8 -101°; C6-C7-O9-H20 -176°	2.47
3	C1-N2-C4-C5 6°; C4-C5-C6-C7 -92°; C5-C6-C7-O8 99°; C6-C7-O9-H20 176°	5.92